Calculated reaction energies (gas phase, 298.15 K, from a machine-learned potential, ±0.8 kcal/mol)

reaction	type	ΔH (kcal/mol)
FC(F)(F)c1occc1OC12CCCCCNC1CCC2 + chlorine, ClCl = FC(F)(F)c1occc1OC12CCCCCNC1CCC2Cl + hydrogen chloride, Cl	chlorination of a saturated carbon	-29.1
FC(F)(F)c1occc1OC12CCCCCNC1CCC2 + chlorine, ClCl = FC(F)(F)c1occc1OC12CCCC1NCCCCC2Cl + hydrogen chloride, Cl	chlorination of a saturated carbon	-28.5
COCCC(N)(O)CC(C)=O + chlorine, ClCl = COC(Cl)CC(N)(O)CC(C)=O + hydrogen chloride, Cl	chlorination of a saturated carbon	-34.6
COCCC(N)(O)CC(C)=O + hydrogen cyanide, C#N = COCCC(N)(O)CC(C)(O)C#N	addition of hydrogen cyanide to the carbonyl group	-11.1
CS(=O)(=O)CCc1cccc(CN)c1 + methane, C = CCc1cccc(CN)c1 + dimethyl sulfone, CS(C)(=O)=O	exchange of groups with methane	4.4
CS(=O)(=O)CCc1cccc(CN)c1 + chlorine, ClCl = NCc1cccc(CCS(=O)(=O)CCl)c1 + hydrogen chloride, Cl	chlorination of a saturated carbon	-24.5
CP(CC#N)n1cncc1S + chlorine, ClCl = N#CCP(CCl)n1cncc1S + hydrogen chloride, Cl	chlorination of a saturated carbon	-23.7
CP(CC#N)n1cncc1S + nitric acid, O[N+](=O)[O-] = CP(CC#N)n1cnc([N+](=O)[O-])c1S + water, O	nitration of the aromatic ring with nitric acid	-28.1
C=Cc1ccc2ccccc2c1 + hydrogen chloride, Cl = CC(Cl)c1ccc2ccccc2c1	addition of hydrogen chloride to the C=C bond	-14.0
C=Cc1ccc2ccccc2c1 + bromine, BrBr = BrCC(Br)c1ccc2ccccc2c1	addition of bromine to the C=C bond	-26.5
N#Cc1ccc(C=CC(=O)O)cc1 + chlorine, ClCl = N#Cc1ccc(C=CC(=O)O)cc1Cl + hydrogen chloride, Cl	chlorination of the aromatic ring	-26.9
N#Cc1ccc(C=CC(=O)O)cc1 + hydrogen bromide, Br = N#Cc1ccc(C(Br)CC(=O)O)cc1	addition of hydrogen bromide to the C=C bond	-12.5